Computed tautomeric equilibria (isolated molecules, 298.15 K, ±2 kJ/mol):

tautomer A: tautomer B | ΔH (A to B) (kJ/mol) | ΔG (A to B) (kJ/mol) | B at equilibrium (%)
CC(=O)Nc1cnccc1C=O: C=C(O)Nc1cnccc1C=O | 102 | 105 | <1
CC(=O)Nc1cnccc1C=O: CC(=O)N=C1C=NC=CC1C=O | 173 | 169 | <1
CC(=O)Nc1cnccc1C=O: CC(O)=Nc1cnccc1C=O | 55 | 55 | <1
CC(=O)Nc1cnccc1C=O: C=C(O)N=C1C=NC=CC1C=O | 241 | 242 | <1
CC(=O)Nc1cnccc1CN: C=C(O)Nc1cnccc1CN | 101 | 103 | <1
CC(=O)Nc1cnccc1CN: CC(O)=Nc1cnccc1CN | 41 | 45 | <1
CC(=O)Nc1cnccc1CO: C=C(O)Nc1cnccc1CO | 103 | 104 | <1
CC(=O)Nc1cnccc1CO: CC(O)=Nc1cnccc1CO | 41 | 42 | <1
CC(=O)Nc1cnccc1Cl: C=C(O)Nc1cnccc1Cl | 100 | 103 | <1
CC(=O)Nc1cnccc1Cl: CC(O)=Nc1cnccc1Cl | 40 | 43 | <1
CC(=O)Nc1cnccc1N(C)C: CC(O)=Nc1cnccc1N(C)C | 32 | 38 | <1
CC(=O)Nc1cnccc1N(C)C: C=C(O)Nc1cnccc1N(C)C | 95 | 101 | <1
CC(=O)Nc1cnccc1S: CC(=O)NC1C=NC=CC1=S | 105 | 103 | <1
CC(=O)Nc1cnccc1S: CC(O)=NC1C=NC=CC1=S | 163 | 166 | <1
CC(=O)Nc1cnccc1S: C=C(O)Nc1c[nH]ccc1=S | 102 | 105 | <1
CC(=O)Nc1cnccc1S: CC(=O)Nc1c[nH]ccc1=S | -16 | -15 | >99
CC(=O)Oc1ccncc1Br: C=C(O)Oc1ccncc1Br | 105 | 107 | <1
CC(=O)Oc1ccncc1C: C=C(O)Oc1ccncc1C | 101 | 103 | <1